# Bond lengths and angles of C[Si](C)(C)[C@]12CCCCCC[C@@H]1OCC2 (calculated, gas phase, atoms numbered as in the SMILES, hydrogens last)

bond: length (Å)
C1-Si2: 1.877
Si2-C3: 1.876
Si2-C4: 1.869
Si2-C5: 1.919
C5-C6: 1.538
C6-C7: 1.532
C7-C8: 1.544
C8-C9: 1.530
C9-C10: 1.526
C10-C11: 1.527
C11-C12: 1.530
C12-O13: 1.430
O13-C14: 1.425
C14-C15: 1.530
C12-C5: 1.536
C15-C5: 1.546

angle: value (degrees)
C1-Si2-C3: 105.5
C1-Si2-C4: 107.6
C1-Si2-C5: 113.9
C3-Si2-C4: 108.3
C3-Si2-C5: 107.9
C4-Si2-C5: 113.2
Si2-C5-C6: 111.0
Si2-C5-C12: 114.7
Si2-C5-C15: 109.0
C6-C5-C12: 113.5
C6-C5-C15: 109.7
C12-C5-C15: 98.1
C5-C6-C7: 117.4
C6-C7-C8: 115.9